A distorted molecule, calculated positions (Å) and forces (eV/Å, ±0.009). Atoms in the order of the SMILES, hydrogens last

# C=CCOC(=O)COS(C)(=O)=O

Energy above the relaxed shape: 6.149 eV

atom	x (Å)	y (Å)	z (Å)	Fx (eV/Å)	Fy (eV/Å)	Fz (eV/Å)
C1	1.701	-2.077	-0.700	0.466	4.071	1.479
C2	2.490	-1.194	-1.118	4.503	4.792	-1.074
C3	2.572	0.284	-0.617	5.005	-13.716	16.283
O4	1.720	0.490	0.571	6.054	-1.847	-0.104
C5	0.567	0.819	0.296	-1.832	1.547	-5.721
O6	0.210	1.050	-0.838	-0.920	-0.114	-0.437
C7	-0.128	1.070	1.442	-6.113	4.274	4.592
O8	-1.668	1.291	1.236	1.755	-1.256	0.327
S9	-2.532	-0.054	0.916	7.653	0.678	-7.246
C10	-2.847	0.244	-0.816	-3.951	4.512	2.442
O11	-3.663	0.008	1.609	-6.716	0.093	4.816
O12	-1.636	-1.163	0.851	0.273	-0.475	1.400
H13	1.586	-2.930	-1.020	-0.348	-8.607	-3.334
H14	0.997	-1.797	-0.092	-3.893	1.467	3.649
H15	3.339	-1.392	-1.775	-0.411	-0.078	-0.184
H16	3.773	0.493	-0.056	-3.515	-0.877	-1.789
H17	2.540	0.828	-1.249	-1.733	12.587	-13.585
H18	0.118	2.113	1.919	-0.131	-2.089	-0.994
H19	-0.076	0.323	2.166	0.419	-1.144	1.170
H20	-3.586	-0.386	-1.232	-0.289	-1.273	-0.278
H21	-3.534	1.321	-0.727	2.156	-2.668	-0.504
H22	-1.979	0.427	-1.348	1.570	0.126	-0.909